Isomers (computed, gas phase, 298.15 K, from a machine-learned potential, ±0.9 kJ/mol):

C11H13NS

isomer                  enthalpy above the lowest of these (kJ/mol)
CS/C=C(\c1ccncc1)C1CC1  6
CS/C=C(/c1ccncc1)C1CC1  0

C6H11NS

isomer         enthalpy above the lowest of these (kJ/mol)
SC/N=C\CC1CC1  12
SC/N=C/CC1CC1  0